## Tautomeric equilibria, calculated (isolated molecules, 298.15 K, ±0.7 kcal/mol)

tautomer A                       tautomer B                     ΔH (A to B) (kcal/mol)  ΔG (A to B) (kcal/mol)  B at equilibrium (%)
C=C(O)c1cccc(C(=O)NC=C(C)O)c1    CC(=O)CNC(=O)c1cccc(C(C)=O)c1  -20.8                   -22.7                   >99
CC(=O)c1cccc(C(O)=NC=C(C)O)c1    CC(=O)CNC(=O)c1cccc(C(C)=O)c1  -17.3                   -18.2                   >99
C=C(O)c1cccc(C(O)=NC=C(C)O)c1    CC(=O)CNC(=O)c1cccc(C(C)=O)c1  -29.7                   -31.0                   >99
C=C(O)c1cccc(C(=O)NCC(C)=O)c1    CC(=O)CNC(=O)c1cccc(C(C)=O)c1  -12.4                   -12.7                   >99
O=NCc1ccc(Cc2cc[nH]c(=NO)c2)cc1  ON=Cc1ccc(Cc2ccnc(NO)c2)cc1    -21.0                   -20.6                   >99
O=NCc1ccc(Cc2ccnc(NO)c2)cc1      ON=Cc1ccc(Cc2ccnc(NO)c2)cc1    -18.2                   -17.8                   >99
O=NCc1ccc(C=C2C=CNC(NO)=C2)cc1   ON=Cc1ccc(Cc2ccnc(NO)c2)cc1    -38.3                   -37.5                   >99
ONC=c1ccc(=Cc2ccnc(NO)c2)cc1     ON=Cc1ccc(Cc2ccnc(NO)c2)cc1    -29.6                   -29.4                   >99